# Deprotonation enthalpies, computed (isolated molecules, 298.15 K, machine-learned potential, ±0.5 kcal/mol)

## CS(=O)c1ccno1

ion formed	atom	deprotonation enthalpy (kcal/mol)
[CH2-]S(=O)c1ccno1	C	363.2

## C#CCNC(=O)CC

ion formed	atom	deprotonation enthalpy (kcal/mol)
C#CC[N-]C(=O)CC	N	354.2
[C-]#CCNC(=O)CC	C	369.9
C#CCNC(=O)[CH-]C	C	373.0